# Bonds broken and formed (calculated, gas phase, 298.15 K, bond dissociation enthalpies in kcal/mol, ±0.5 kcal/mol)

COCCSC + bromine, BrBr → COC(Br)CSC + hydrogen bromide, Br: ΔH -17.3 kcal/mol
  broken: C-H in COCCSC 93.3, Br-Br in bromine, BrBr 46.0
  formed: C-Br in COC(Br)CSC 69.4, H-Br in hydrogen bromide, Br 87.2

[N-]=[N+]=NCC(=O)CF + methane, C → methyl azide, CN=[N+]=[N-] + CC(=O)CF: ΔH 1.1 kcal/mol
  broken: N-C in [N-]=[N+]=NCC(=O)CF 63.2, C-H in methane, C 104.7
  formed: N-C in methyl azide, CN=[N+]=[N-] 71.0, C-H in CC(=O)CF 95.8